Bond lengths and angles (calculated, gas phase, atoms numbered as in the SMILES, hydrogens last):

**F[C@@H]1CCN1**

bond,length (Å)
F1-C2,1.377
C2-C3,1.528
C3-C4,1.542
C4-N5,1.481
N5-C2,1.441
C2-H6,1.092
C3-H7,1.085
C3-H8,1.086
C4-H9,1.087
C4-H10,1.091
N5-H11,1.009

angle,value (degrees)
F1-C2-C3,116.1
F1-C2-N5,113.5
C3-C2-N5,90.2
C2-C3-C4,85.6
C3-C4-N5,88.1
C4-N5-C2,91.0

**N#C[C@@H]1CCN1**

bond,length (Å)
N1#C2,1.157
C2-C3,1.469
C3-C4,1.548
C4-C5,1.539
C5-N6,1.484
N6-C3,1.478
C3-H7,1.088
C4-H8,1.084
C4-H9,1.085
C5-H10,1.092
C5-H11,1.087
N6-H12,1.011

angle,value (degrees)
N1-C2-C3,177.9
C2-C3-C4,112.3
C2-C3-N6,113.7
C4-C3-N6,88.3
C3-C4-C5,85.9
C4-C5-N6,88.5
C5-N6-C3,90.5

**Nc1ccc([C@@H]2CCN2)cc1**

bond,length (Å)
N1-C2,1.399
C2:C3,1.397
C3:C4,1.387
C4:C5,1.394
C5-C6,1.496
C6-C7,1.548
C7-C8,1.536
C8-N9,1.481
C5:C10,1.393
C10:C11,1.389
C11:C2,1.395
N9-C6,1.483
N1-H12,1.006
N1-H13,1.007
C3-H14,1.083
C4-H15,1.081
C6-H16,1.097
C7-H17,1.086
C7-H18,1.087
C8-H19,1.094
C8-H20,1.088
N9-H21,1.012
C10-H22,1.083
C11-H23,1.083

angle,value (degrees)
N1-C2-C3,120.6
N1-C2-C11,120.7
C3-C2-C11,118.7
C2-C3-C4,120.6
C3-C4-C5,121.0
C4-C5-C6,121.0
C4-C5-C10,118.1
C6-C5-C10,120.8
C5-C6-C7,119.6
C5-C6-N9,116.6
C7-C6-N9,87.7
C6-C7-C8,85.8
C7-C8-N9,88.2
C8-N9-C6,90.3

**O=C(O)[C@@H]1CCN1**

bond,length (Å)
O1=C2,1.200
C2-O3,1.338
C2-C4,1.513
C4-C5,1.548
C5-C6,1.539
C6-N7,1.486
N7-C4,1.481
O3-H8,0.977
C4-H9,1.089
C5-H10,1.084
C5-H11,1.087
C6-H12,1.090
C6-H13,1.087
N7-H14,1.011

angle,value (degrees)
O1-C2-O3,123.3
O1-C2-C4,123.3
O3-C2-C4,113.4
C2-C4-C5,115.6
C2-C4-N7,113.7
C5-C4-N7,88.9
C4-C5-C6,86.3
C5-C6-N7,89.0
C6-N7-C4,90.7